## Enthalpies of isomers (computed, isolated molecules, 298.15 K, from a machine-learned potential, ±1 kJ/mol)

### C15H17F2N3O2

| isomer | relative enthalpy (kJ/mol) |
| --- | --- |
| Cc1ccc(C=O)c(/N=C/[C@H]2[C@H](F)CN[C@@H]3OCC[C@]23F)n1 | 0.0 |
| Cc1ccc(C=O)c(/N=C\[C@H]2[C@H](F)CN[C@H]3OCC[C@]32F)n1 | 17.9 |
| Cc1ccc(C=O)c(/N=C/[C@H]2[C@H](F)CN[C@H]3OCC[C@@]32F)n1 | 18.3 |
| Cc1ccc(C=O)c(/N=C/[C@H]2[C@@H](F)CN[C@H]3OCC[C@@]32F)n1 | 21.8 |

### C12H9F3N2O

| isomer | relative enthalpy (kJ/mol) |
| --- | --- |
| N#CCCC(=O)/N=C/c1ccc(C(F)(F)F)cc1 | 0.0 |
| N#CCCC(=O)/N=C\c1ccc(C(F)(F)F)cc1 | 8.8 |

### C9H14O2

| isomer | relative enthalpy (kJ/mol) |
| --- | --- |
| C=CO[C@H](C=O)/C=C/C(C)C | 0.0 |
| C=CO[C@H](C=O)/C=C\C(C)C | 3.6 |

### C8H12NOP

| isomer | relative enthalpy (kJ/mol) |
| --- | --- |
| CP(C)[C@H](C=O)/C=C/CC#N | 0.0 |
| CP(C)[C@H](C=O)/C=C\CC#N | 4.7 |